**Reaction thermochemistry, calculated (isolated molecules, 298.15 K, ±1.1 kcal/mol)**

reaction: type | ΔH (kcal/mol) | ΔG (kcal/mol) | log10 K
- O=S(=O)(Nc1ccc2onnc2n1)C1(O)CCCC1 + nitric acid (O[N+](=O)[O-]) → O=[N+]([O-])c1cc(NS(=O)(=O)C2(O)CCCC2)nc2nnoc12 + water (O): nitration of the aromatic ring with nitric acid | -20.7 | -19.2 | 14.1